Calculated positions (Å), a relaxed molecule. Atoms in the order of the SMILES, hydrogens last

C=CC[C@@H](O)CCF

| atom | x (Å) | y (Å) | z (Å) |
| --- | --- | --- | --- |
| C1 | -1.83 | -1.83 | -1.42 |
| C2 | -1.04 | -1.81 | -0.34 |
| C3 | -0.65 | -0.56 | 0.40 |
| C4 | 0.82 | -0.23 | 0.14 |
| O5 | 1.04 | 0.04 | -1.24 |
| C6 | 1.33 | 0.97 | 0.91 |
| C7 | 0.63 | 2.27 | 0.61 |
| F8 | -0.62 | 2.30 | 1.23 |
| H9 | -2.27 | -0.92 | -1.80 |
| H10 | -2.05 | -2.75 | -1.93 |
| H11 | -0.61 | -2.74 | 0.02 |
| H12 | -1.27 | 0.27 | 0.08 |
| H13 | -0.79 | -0.69 | 1.47 |
| H14 | 1.42 | -1.10 | 0.44 |
| H15 | 0.55 | -0.61 | -1.75 |
| H16 | 2.39 | 1.10 | 0.66 |
| H17 | 1.28 | 0.77 | 1.98 |
| H18 | 0.47 | 2.39 | -0.46 |
| H19 | 1.19 | 3.12 | 1.00 |